Bond dissociation enthalpy by substituent, computed (gas phase, 298.15 K, machine-learned potential, ±2 kJ/mol)

{"substituent": "phenyl", "molecule": "C=CC(O)C(=O)OCc1ccccc1", "product": "C=C[CH]O + O=[C]OCc1ccccc1", "bond_dissociation_enthalpy_kj_per_mol": 311.7}
{"substituent": "fluoro", "molecule": "C=CC(O)C(=O)OCF", "product": "C=C[CH]O + O=[C]OCF", "bond_dissociation_enthalpy_kj_per_mol": 309.5}
{"substituent": "aminomethyl", "molecule": "C=CC(O)C(=O)OCCN", "product": "C=C[CH]O + NCCO[C]=O", "bond_dissociation_enthalpy_kj_per_mol": 310.8}
{"substituent": "acetyl", "molecule": "C=CC(O)C(=O)OCC(C)=O", "product": "C=C[CH]O + CC(=O)CO[C]=O", "bond_dissociation_enthalpy_kj_per_mol": 317.2}
{"substituent": "bromo", "molecule": "C=CC(O)C(=O)OCBr", "product": "C=C[CH]O + O=[C]OCBr", "bond_dissociation_enthalpy_kj_per_mol": 310.1}
{"substituent": "chloro", "molecule": "C=CC(O)C(=O)OCCl", "product": "C=C[CH]O + O=[C]OCCl", "bond_dissociation_enthalpy_kj_per_mol": 308.9}
{"substituent": "amino", "molecule": "C=CC(O)C(=O)OCN", "product": "C=C[CH]O + NCO[C]=O", "bond_dissociation_enthalpy_kj_per_mol": 312.4}
{"substituent": "nitro", "molecule": "C=CC(O)C(=O)OC[N+](=O)[O-]", "product": "C=C[CH]O + O=[C]OC[N+](=O)[O-]", "bond_dissociation_enthalpy_kj_per_mol": 321.6}
{"substituent": "methyl", "molecule": "C=CC(O)C(=O)OCC", "product": "C=C[CH]O + CCO[C]=O", "bond_dissociation_enthalpy_kj_per_mol": 311.3}
{"substituent": "vinyl", "molecule": "C=CCOC(=O)C(O)C=C", "product": "C=CCO[C]=O + C=C[CH]O", "bond_dissociation_enthalpy_kj_per_mol": 311.9}
{"substituent": "isopropyl", "molecule": "C=CC(O)C(=O)OCC(C)C", "product": "C=C[CH]O + CC(C)CO[C]=O", "bond_dissociation_enthalpy_kj_per_mol": 312.2}
{"substituent": "trifluoromethyl", "molecule": "C=CC(O)C(=O)OCC(F)(F)F", "product": "C=C[CH]O + O=[C]OCC(F)(F)F", "bond_dissociation_enthalpy_kj_per_mol": 315.5}
{"substituent": "methoxycarbonyl", "molecule": "C=CC(O)C(=O)OCC(=O)OC", "product": "C=C[CH]O + COC(=O)CO[C]=O", "bond_dissociation_enthalpy_kj_per_mol": 317.2}
{"substituent": "methoxy", "molecule": "C=CC(O)C(=O)OCOC", "product": "C=C[CH]O + COCO[C]=O", "bond_dissociation_enthalpy_kj_per_mol": 306.6}
{"substituent": "mercapto", "molecule": "C=CC(O)C(=O)OCS", "product": "C=C[CH]O + O=[C]OCS", "bond_dissociation_enthalpy_kj_per_mol": 313.7}
{"substituent": "H", "molecule": "C=CC(O)C(=O)OC", "product": "C=C[CH]O + CO[C]=O", "bond_dissociation_enthalpy_kj_per_mol": 312.2}
{"substituent": "methylthio", "molecule": "C=CC(O)C(=O)OCSC", "product": "C=C[CH]O + CSCO[C]=O", "bond_dissociation_enthalpy_kj_per_mol": 310.3}
{"substituent": "carboxy", "molecule": "C=CC(O)C(=O)OCC(=O)O", "product": "C=C[CH]O + O=[C]OCC(=O)O", "bond_dissociation_enthalpy_kj_per_mol": 317.4}
{"substituent": "hydroxy", "molecule": "C=CC(O)C(=O)OCO", "product": "C=C[CH]O + O=[C]OCO", "bond_dissociation_enthalpy_kj_per_mol": 314.1}
{"substituent": "cyano", "molecule": "C=CC(O)C(=O)OCC#N", "product": "C=C[CH]O + N#CCO[C]=O", "bond_dissociation_enthalpy_kj_per_mol": 315.9}

{"substituent": "acetoxy", "molecule": "CC(=O)Oc1cocc1Cc1ccccc1", "product": "CC(=O)Oc1co[c]c1Cc1ccccc1 + [H]", "bond_dissociation_enthalpy_kj_per_mol": 501.0}
{"substituent": "cyclopropyl", "molecule": "c1ccc(Cc2cocc2C2CC2)cc1", "product": "[c]1occ(C2CC2)c1Cc1ccccc1 + [H]", "bond_dissociation_enthalpy_kj_per_mol": 499.6}
{"substituent": "acetyl", "molecule": "CC(=O)c1cocc1Cc1ccccc1", "product": "CC(=O)c1co[c]c1Cc1ccccc1 + [H]", "bond_dissociation_enthalpy_kj_per_mol": 505.3}
{"substituent": "phenyl", "molecule": "c1ccc(Cc2cocc2-c2ccccc2)cc1", "product": "[c]1occ(-c2ccccc2)c1Cc1ccccc1 + [H]", "bond_dissociation_enthalpy_kj_per_mol": 500.1}
{"substituent": "methylsulfonyl", "molecule": "CS(=O)(=O)c1cocc1Cc1ccccc1", "product": "CS(=O)(=O)c1co[c]c1Cc1ccccc1 + [H]", "bond_dissociation_enthalpy_kj_per_mol": 504.5}
{"substituent": "carboxy", "molecule": "O=C(O)c1cocc1Cc1ccccc1", "product": "O=C(O)c1co[c]c1Cc1ccccc1 + [H]", "bond_dissociation_enthalpy_kj_per_mol": 506.9}
{"substituent": "tert-butyl", "molecule": "CC(C)(C)c1cocc1Cc1ccccc1", "product": "CC(C)(C)c1co[c]c1Cc1ccccc1 + [H]", "bond_dissociation_enthalpy_kj_per_mol": 499.5}
{"substituent": "methyl", "molecule": "Cc1cocc1Cc1ccccc1", "product": "Cc1co[c]c1Cc1ccccc1 + [H]", "bond_dissociation_enthalpy_kj_per_mol": 500.0}
{"substituent": "hydroxy", "molecule": "Oc1cocc1Cc1ccccc1", "product": "Oc1co[c]c1Cc1ccccc1 + [H]", "bond_dissociation_enthalpy_kj_per_mol": 498.7}
{"substituent": "carbamoyl", "molecule": "NC(=O)c1cocc1Cc1ccccc1", "product": "NC(=O)c1co[c]c1Cc1ccccc1 + [H]", "bond_dissociation_enthalpy_kj_per_mol": 502.3}
{"substituent": "cyano", "molecule": "N#Cc1cocc1Cc1ccccc1", "product": "N#Cc1co[c]c1Cc1ccccc1 + [H]", "bond_dissociation_enthalpy_kj_per_mol": 507.1}
{"substituent": "fluoro", "molecule": "Fc1cocc1Cc1ccccc1", "product": "Fc1co[c]c1Cc1ccccc1 + [H]", "bond_dissociation_enthalpy_kj_per_mol": 501.2}
{"substituent": "ethyl", "molecule": "CCc1cocc1Cc1ccccc1", "product": "CCc1co[c]c1Cc1ccccc1 + [H]", "bond_dissociation_enthalpy_kj_per_mol": 499.7}
{"substituent": "methoxy", "molecule": "COc1cocc1Cc1ccccc1", "product": "COc1co[c]c1Cc1ccccc1 + [H]", "bond_dissociation_enthalpy_kj_per_mol": 501.8}
{"substituent": "isopropyl", "molecule": "CC(C)c1cocc1Cc1ccccc1", "product": "CC(C)c1co[c]c1Cc1ccccc1 + [H]", "bond_dissociation_enthalpy_kj_per_mol": 499.6}
{"substituent": "nitro", "molecule": "O=[N+]([O-])c1cocc1Cc1ccccc1", "product": "O=[N+]([O-])c1co[c]c1Cc1ccccc1 + [H]", "bond_dissociation_enthalpy_kj_per_mol": 508.3}
{"substituent": "ethynyl", "molecule": "C#Cc1cocc1Cc1ccccc1", "product": "C#Cc1co[c]c1Cc1ccccc1 + [H]", "bond_dissociation_enthalpy_kj_per_mol": 504.6}
{"substituent": "methoxycarbonyl", "molecule": "COC(=O)c1cocc1Cc1ccccc1", "product": "COC(=O)c1co[c]c1Cc1ccccc1 + [H]", "bond_dissociation_enthalpy_kj_per_mol": 505.8}
{"substituent": "trifluoromethyl", "molecule": "FC(F)(F)c1cocc1Cc1ccccc1", "product": "FC(F)(F)c1co[c]c1Cc1ccccc1 + [H]", "bond_dissociation_enthalpy_kj_per_mol": 505.1}
{"substituent": "formyl", "molecule": "O=Cc1cocc1Cc1ccccc1", "product": "O=Cc1co[c]c1Cc1ccccc1 + [H]", "bond_dissociation_enthalpy_kj_per_mol": 505.8}

{"substituent": "H", "molecule": "N#CC(N)CF", "product": "N#C[CH]N + [CH2]F", "bond_dissociation_enthalpy_kj_per_mol": 312.9}
{"substituent": "phenoxy", "molecule": "N#CC(N)(CF)Oc1ccccc1", "product": "N#C[C](N)Oc1ccccc1 + [CH2]F", "bond_dissociation_enthalpy_kj_per_mol": 326.3}
{"substituent": "chloro", "molecule": "N#CC(N)(Cl)CF", "product": "N#C[C](N)Cl + [CH2]F", "bond_dissociation_enthalpy_kj_per_mol": 323.6}
{"substituent": "fluoromethyl", "molecule": "N#CC(N)(CF)CF", "product": "N#C[C](N)CF + [CH2]F", "bond_dissociation_enthalpy_kj_per_mol": 307.0}
{"substituent": "ethynyl", "molecule": "C#CC(N)(C#N)CF", "product": "C#C[C](N)C#N + [CH2]F", "bond_dissociation_enthalpy_kj_per_mol": 274.6}
{"substituent": "methoxymethyl", "molecule": "COCC(N)(C#N)CF", "product": "COC[C](N)C#N + [CH2]F", "bond_dissociation_enthalpy_kj_per_mol": 309.4}